# Isomers (computed, isolated molecules, 298.15 K)

## C8H12OS (±0.8 kJ/mol)

isomer	ΔH relative to the lowest isomer listed (kJ/mol)
C=C/C=C(\S)C(=O)C(C)C	0.0
C=C/C=C(/S)C(=O)C(C)C	21.6

## C12H11ClS (±3 kJ/mol)

isomer	ΔH relative to the lowest isomer listed (kJ/mol)
ClCc1ccc(Cc2ccccc2)s1	19.8
ClC[C@H](c1ccccc1)c1cccs1	22.3
Cc1ccc(-c2ccc(CCl)s2)cc1	0.0

## C10H17NO2S (±3 kJ/mol)

isomer	ΔH relative to the lowest isomer listed (kJ/mol)
N[C@]1(C=O)[C@H]2CCCC[C@@H]2CO[C@H]1S	50.3
NC(=O)[C@H]1CS[C@@H]2OCCCCC[C@@H]21	0.0

## C13H15Cl2N3O3S (±1.3 kJ/mol)

isomer	ΔH relative to the lowest isomer listed (kJ/mol)
C=C[C@]1(C(=O)Oc2cnncc2OC)CN[C@H](Cl)[C@@H]1SCCl	20.5
C=C[C@]1(C(=O)Oc2cnncc2OC)CN[C@@H](Cl)[C@@H]1SCCl	0.0
C=C[C@]1(C(=O)Oc2cnncc2OC)CN[C@H](Cl)[C@H]1SCCl	7.1
C=C[C@]1(C(=O)Oc2cnncc2OC)CN[C@@H](Cl)[C@H]1SCCl	19.8

## C11H19ClN4O2S (±1.2 kJ/mol)

isomer	ΔH relative to the lowest isomer listed (kJ/mol)
CCO[C@H](Cl)O[C@@H]1NC[C@H](C[C@H](C)c2c[nH]nn2)S1	2.1
CCO[C@H](Cl)O[C@H]1NC[C@H](C[C@@H](C)c2c[nH]nn2)S1	3.0
CCO[C@H](Cl)O[C@H]1NC[C@H](C[C@H](C)c2c[nH]nn2)S1	8.4
CCO[C@H](Cl)O[C@H]1NC[C@@H](C[C@@H](C)c2c[nH]nn2)S1	0.0

## C9H10O4 (±2 kJ/mol)

isomer	ΔH relative to the lowest isomer listed (kJ/mol)
CC(=O)OCOc1cccc(O)c1	18.4
O=C(O)COc1cccc(CO)c1	30.9
CC(=O)Oc1cccc(OCO)c1	30.3
COC(=O)COc1cccc(O)c1	54.0
COCOc1cccc(C(=O)O)c1	28.0
COC(=O)c1cccc(OCO)c1	29.3
O=C(O)c1cccc(OCCO)c1	3.5
CC(=O)Cc1ccc(CC(=O)O)o1	12.5
COC(=O)Cc1cccc(OO)c1	264.1
COc1cccc(OCC(=O)O)c1	58.0
O=C(OCO)c1cccc(CO)c1	0.0
COOc1ccc(C(=O)OC)cc1	280.3

## C8H8O (±0.8 kJ/mol)

isomer	ΔH relative to the lowest isomer listed (kJ/mol)
C#CC/C=C/C=C/C=O	0.0
C#CC/C=C\C=C/C=O	22.1
C#CC/C=C\C=C\C=O	10.3
C#CC/C=C/C=C\C=O	14.6

## C3H6OS3 (±1.4 kJ/mol)

isomer	ΔH relative to the lowest isomer listed (kJ/mol)
S=C(CS)OCS	20.7
O=CCSSCS	0.0